Interaction energies, calculated (gas phase, molecules kept rigid in the shapes that they have in contact, zero with the same shapes far apart, ±0.4 kJ/mol)

NC(=O)/C=C/Cl and phenol (Oc1ccccc1), O···H

distance (Å): energy (kJ/mol)
- 1.37: -13.2
- 1.57: -38.4
- 1.77: -43.7
- 1.97: -40.9
- 2.17: -35.3
- 2.47: -26.4
- 2.77: -19.1
- 3.27: -11.1
- 3.77: -6.7
- 4.77: -2.9
- 5.77: -1.5
- 7.77: -0.7

C=C(C)CP and OC=O, C···H

- 1.84: -11.4
- 2.04: -25.0
- 2.24: -28.2
- 2.44: -26.6
- 2.64: -23.1
- 2.94: -17.5
- 3.24: -12.7
- 3.74: -7.3
- 4.24: -4.2
- 5.24: -1.6
- 6.24: -0.7
- 8.24: -0.2

O=C(O)CC=S and acetic acid (CC(=O)O), H···O

- 1.41: -5.8
- 1.61: -31.5
- 1.81: -36.9
- 2.01: -34.1
- 2.21: -28.5
- 2.51: -19.9
- 2.81: -13.1
- 3.31: -6.2
- 3.81: -2.9
- 4.81: -0.5
- 5.81: 0.0
- 7.81: 0.1

bromomethane (CBr) and dimethyl sulfone (CS(C)(=O)=O), Br···S

- 3.86: -12.4
- 4.06: -21.7
- 4.26: -23.9
- 4.46: -22.6
- 4.66: -20.1
- 4.96: -15.8
- 5.26: -12.1
- 5.76: -7.8
- 6.26: -5.1
- 7.26: -2.5
- 8.26: -1.4
- 10.26: -0.6

C[C@@H](O)P(C)C and formaldehyde (C=O), H···O

- 1.56: -4.5
- 1.76: -20.5
- 1.96: -23.9
- 2.16: -22.3
- 2.36: -19.1
- 2.66: -14.2
- 2.96: -10.3
- 3.46: -6.2
- 3.96: -3.9
- 4.96: -1.8
- 5.96: -1.0
- 7.96: -0.4

CO[C@@](C)(O)S and methyl formate (COC=O), H···O

- 1.44: -11.3
- 1.64: -34.5
- 1.84: -39.5
- 2.04: -36.9
- 2.24: -31.7
- 2.54: -23.7
- 2.84: -17.1
- 3.34: -9.9
- 3.84: -5.9
- 4.84: -2.3
- 5.84: -1.0
- 7.84: -0.3